**Conformers, computed (isolated molecules, atoms numbered as in the SMILES, hydrogens last, ±0.1 kcal/mol)**

**C[C@H]1CCS[C@H](CCO)[C@H]1[C@@H](O)F**

conformer	shape	relative energy (kcal/mol)
1	S5-C6-C7-C8 -56°; C6-C7-C8-O9 -68°; C7-C8-O9-H27 -177°; C6-C10-C11-O12 -90°; C10-C11-O12-H30 26°; C1 on C2 axial; C7 on C6 equatorial; C11 on C10 equatorial; hydrogen bond O12-H···O9 1.79 Å	0.00
2	S5-C6-C7-C8 59°; C6-C7-C8-O9 -82°; C7-C8-O9-H27 60°; C6-C10-C11-O12 -167°; C10-C11-O12-H30 -177°; C1 on C2 equatorial; C7 on C6 axial; C11 on C10 axial	1.12
3	S5-C6-C7-C8 130°; C6-C7-C8-O9 71°; C7-C8-O9-H27 -79°; C6-C10-C11-O12 -73°; C10-C11-O12-H30 77°; C1 on C2 axial; C7 on C6 equatorial; C11 on C10 equatorial; hydrogen bond O12-H···O9 1.83 Å	2.64
4	S5-C6-C7-C8 70°; C6-C7-C8-O9 -179°; C7-C8-O9-H27 175°; C6-C10-C11-O12 -169°; C10-C11-O12-H30 -177°; C1 on C2 equatorial; C7 on C6 axial; C11 on C10 axial	2.81
5	S5-C6-C7-C8 62°; C6-C7-C8-O9 61°; C7-C8-O9-H27 -171°; C6-C10-C11-O12 164°; C10-C11-O12-H30 -180°; C1 on C2 axial; C7 on C6 equatorial; C11 on C10 equatorial	3.14

**C[C@H]1CCS[C@H](CCO)[C@@H]1[C@@H](O)F**

conformer	shape	relative energy (kcal/mol)
1	S5-C6-C7-C8 173°; C6-C7-C8-O9 75°; C7-C8-O9-H27 172°; C6-C10-C11-O12 60°; C10-C11-O12-H30 34°; C1 on C2 axial; C7 on C6 equatorial; C11 on C10 axial; hydrogen bond O12-H···O9 1.87 Å	0.00
2	S5-C6-C7-C8 72°; C6-C7-C8-O9 -77°; C7-C8-O9-H27 60°; C6-C10-C11-O12 -60°; C10-C11-O12-H30 37°; C1 on C2 axial; C7 on C6 equatorial; C11 on C10 axial	1.24
3	S5-C6-C7-C8 42°; C6-C7-C8-O9 51°; C7-C8-O9-H27 -82°; C6-C10-C11-O12 -76°; C10-C11-O12-H30 -174°; C1 on C2 equatorial; C7 on C6 axial; C11 on C10 equatorial	1.64
4	S5-C6-C7-C8 54°; C6-C7-C8-O9 48°; C7-C8-O9-H27 -81°; C6-C10-C11-O12 82°; C10-C11-O12-H30 -174°; C1 on C2 axial; C7 on C6 equatorial; C11 on C10 axial	1.88
5	S5-C6-C7-C8 70°; C6-C7-C8-O9 178°; C7-C8-O9-H27 -57°; C6-C10-C11-O12 -59°; C10-C11-O12-H30 35°; C1 on C2 axial; C7 on C6 equatorial; C11 on C10 axial	2.18

**C[C@H]1CCS[C@@H](CCO)[C@H]1[C@H](O)F**

conformer	shape	relative energy (kcal/mol)
1	S5-C6-C7-C8 -177°; C6-C7-C8-O9 53°; C7-C8-O9-H27 177°; C6-C10-C11-O12 61°; C10-C11-O12-H30 -36°; C1 on C2 equatorial; C7 on C6 equatorial; C11 on C10 axial	0.00
2	S5-C6-C7-C8 -71°; C6-C7-C8-O9 -61°; C7-C8-O9-H27 179°; C6-C10-C11-O12 62°; C10-C11-O12-H30 -37°; C1 on C2 equatorial; C7 on C6 equatorial; C11 on C10 axial	0.07
3	S5-C6-C7-C8 -75°; C6-C7-C8-O9 -62°; C7-C8-O9-H27 -69°; C6-C10-C11-O12 63°; C10-C11-O12-H30 -37°; C1 on C2 equatorial; C7 on C6 equatorial; C11 on C10 axial	0.46
4	S5-C6-C7-C8 -56°; C6-C7-C8-O9 -49°; C7-C8-O9-H27 84°; C6-C10-C11-O12 59°; C10-C11-O12-H30 -35°; C1 on C2 equatorial; C7 on C6 equatorial; C11 on C10 axial	0.63
5	S5-C6-C7-C8 -68°; C6-C7-C8-O9 -172°; C7-C8-O9-H27 -173°; C6-C10-C11-O12 62°; C10-C11-O12-H30 -37°; C1 on C2 equatorial; C7 on C6 equatorial; C11 on C10 axial	1.89

**C[C@H]1CCS[C@@]1(C(=O)O)N(C)CC(F)F**

conformer	shape	relative energy (kcal/mol)
1	S5-C6-C7-O8 -99°; C6-C7-O9-H24 10°; S5-C6-N10-C11 -177°; C6-N10-C12-C13 -128°; N10-C12-C13-F14 -61°; hydrogen bond O9-H···N10 2.02 Å	0.00
2	S5-C6-C7-O8 -109°; C6-C7-O9-H24 -178°; S5-C6-N10-C11 -173°; C6-N10-C12-C13 142°; N10-C12-C13-F14 171°	0.65
3	S5-C6-C7-O8 -165°; C6-C7-O9-H24 -11°; S5-C6-N10-C11 174°; C6-N10-C12-C13 137°; N10-C12-C13-F14 -175°	1.08
4	S5-C6-C7-O8 -114°; C6-C7-O9-H24 -179°; S5-C6-N10-C11 -156°; C6-N10-C12-C13 98°; N10-C12-C13-F14 -179°	1.59

**C[C@H]1CCS[C@]1(C)NP(C)C**

conformer	shape	relative energy (kcal/mol)
1	S5-C6-N8-P9 -50°; C6-N8-P9-C10 103°	0.00
2	S5-C6-N8-P9 80°; C6-N8-P9-C10 171°	0.93
3	S5-C6-N8-P9 175°; C6-N8-P9-C10 -102°	1.60
4	S5-C6-N8-P9 172°; C6-N8-P9-C10 106°	2.36
5	S5-C6-N8-P9 70°; C6-N8-P9-C10 -32°	2.68

**C[C@H]1CCS[C@@]1(C)NP(C)C**

conformer	shape	relative energy (kcal/mol)
1	S5-C6-N8-P9 -59°; C6-N8-P9-C10 -156°	0.00
2	S5-C6-N8-P9 50°; C6-N8-P9-C10 158°	0.23
3	S5-C6-N8-P9 -82°; C6-N8-P9-C10 86°	0.85
4	S5-C6-N8-P9 -151°; C6-N8-P9-C10 -153°	0.85
5	S5-C6-N8-P9 -72°; C6-N8-P9-C10 31°	2.22